Computed bond dissociation enthalpy by substituent (isolated molecules, 298.15 K, ±0.5 kcal/mol):

{"substituent": "ethyl", "molecule": "CCC1CCCCC1 (ethylcyclohexane)", "product": "CCC1C[CH]CCC1 + [H]", "bond_dissociation_enthalpy_kcal_per_mol": 98.9}
{"substituent": "methoxymethyl", "molecule": "COCC1CCCCC1 (methoxymethylcyclohexane)", "product": "COCC1C[CH]CCC1 + [H]", "bond_dissociation_enthalpy_kcal_per_mol": 99.0}
{"substituent": "formyl", "molecule": "O=CC1CCCCC1 (formylcyclohexane)", "product": "O=CC1C[CH]CCC1 + [H]", "bond_dissociation_enthalpy_kcal_per_mol": 99.0}
{"substituent": "bromo", "molecule": "BrC1CCCCC1 (bromocyclohexane)", "product": "BrC1C[CH]CCC1 + [H]", "bond_dissociation_enthalpy_kcal_per_mol": 99.1}
{"substituent": "carboxymethyl", "molecule": "O=C(O)CC1CCCCC1 (carboxymethylcyclohexane)", "product": "O=C(O)CC1C[CH]CCC1 + [H]", "bond_dissociation_enthalpy_kcal_per_mol": 99.1}
{"substituent": "methylsulfinyl", "molecule": "CS(=O)C1CCCCC1 (methylsulfinylcyclohexane)", "product": "CS(=O)C1C[CH]CCC1 + [H]", "bond_dissociation_enthalpy_kcal_per_mol": 99.2}
{"substituent": "cyano", "molecule": "N#CC1CCCCC1 (cyanocyclohexane)", "product": "N#CC1C[CH]CCC1 + [H]", "bond_dissociation_enthalpy_kcal_per_mol": 99.3}
{"substituent": "trifluoromethyl", "molecule": "FC(F)(F)C1CCCCC1 (trifluoromethylcyclohexane)", "product": "FC(F)(F)C1C[CH]CCC1 + [H]", "bond_dissociation_enthalpy_kcal_per_mol": 99.3}

{"substituent": "dimethylamino", "molecule": "COP(=O)(CC(=O)OCN(C)C)OC", "product": "COP(=O)(CC(=O)O[CH]N(C)C)OC + [H]", "bond_dissociation_enthalpy_kcal_per_mol": 98.0}
{"substituent": "isopropyl", "molecule": "COP(=O)(CC(=O)OCC(C)C)OC", "product": "COP(=O)(CC(=O)O[CH]C(C)C)OC + [H]", "bond_dissociation_enthalpy_kcal_per_mol": 98.9}
{"substituent": "chloro", "molecule": "COP(=O)(CC(=O)OCCl)OC", "product": "COP(=O)(CC(=O)O[CH]Cl)OC + [H]", "bond_dissociation_enthalpy_kcal_per_mol": 99.2}
{"substituent": "ethyl", "molecule": "CCCOC(=O)CP(=O)(OC)OC", "product": "CC[CH]OC(=O)CP(=O)(OC)OC + [H]", "bond_dissociation_enthalpy_kcal_per_mol": 99.4}
{"substituent": "H", "molecule": "COC(=O)CP(=O)(OC)OC", "product": "[CH2]OC(=O)CP(=O)(OC)OC + [H]", "bond_dissociation_enthalpy_kcal_per_mol": 100.0}
{"substituent": "methoxy", "molecule": "COCOC(=O)CP(=O)(OC)OC", "product": "CO[CH]OC(=O)CP(=O)(OC)OC + [H]", "bond_dissociation_enthalpy_kcal_per_mol": 100.0}
{"substituent": "trifluoromethyl", "molecule": "COP(=O)(CC(=O)OCC(F)(F)F)OC", "product": "COP(=O)(CC(=O)O[CH]C(F)(F)F)OC + [H]", "bond_dissociation_enthalpy_kcal_per_mol": 100.3}
{"substituent": "nitro", "molecule": "COP(=O)(CC(=O)OC[N+](=O)[O-])OC", "product": "COP(=O)(CC(=O)O[CH][N+](=O)[O-])OC + [H]", "bond_dissociation_enthalpy_kcal_per_mol": 100.6}

{"substituent": "formyl", "molecule": "COCNC(=O)NCC=O", "product": "COCNC(=O)N[CH]C=O + [H]", "bond_dissociation_enthalpy_kcal_per_mol": 78.7}
{"substituent": "vinyl", "molecule": "C=CCNC(=O)NCOC", "product": "C=C[CH]NC(=O)NCOC + [H]", "bond_dissociation_enthalpy_kcal_per_mol": 79.5}
{"substituent": "methoxycarbonyl", "molecule": "COCNC(=O)NCC(=O)OC", "product": "COCNC(=O)N[CH]C(=O)OC + [H]", "bond_dissociation_enthalpy_kcal_per_mol": 83.5}
{"substituent": "mercapto", "molecule": "COCNC(=O)NCS", "product": "COCNC(=O)N[CH]S + [H]", "bond_dissociation_enthalpy_kcal_per_mol": 93.1}
{"substituent": "amino", "molecule": "COCNC(=O)NCN", "product": "COCNC(=O)N[CH]N + [H]", "bond_dissociation_enthalpy_kcal_per_mol": 94.8}
{"substituent": "trifluoromethyl", "molecule": "COCNC(=O)NCC(F)(F)F", "product": "COCNC(=O)N[CH]C(F)(F)F + [H]", "bond_dissociation_enthalpy_kcal_per_mol": 94.8}
{"substituent": "bromo", "molecule": "COCNC(=O)NCBr", "product": "COCNC(=O)N[CH]Br + [H]", "bond_dissociation_enthalpy_kcal_per_mol": 96.2}
{"substituent": "methoxy", "molecule": "COCNC(=O)NCOC", "product": "CO[CH]NC(=O)NCOC + [H]", "bond_dissociation_enthalpy_kcal_per_mol": 97.0}